**Electron affinities of radicals (computed, isolated molecules, 298.15 K, machine-learned potential, ±2 kJ/mol)**

radical: anion; electron affinity (kJ/mol)
[O]CC(CO)c1ccncc1: [O-]CC(CO)c1ccncc1; 289.9